## Enthalpies of homolysis, calculated (isolated molecules, 298.15 K, some bonds left out, ±0.5 kcal/mol)

### C#CCC=NCC(C)(C)C

bond: radicals formed; enthalpy of homolysis (kcal/mol)
C-C: [C]#C + [CH2]C=NCC(C)(C)C; 113.0
C-C: C#C[CH2] + [CH]=NCC(C)(C)C; 78.2
C-N: C#CCC=[N] + [CH2]C(C)(C)C; 77.6
C-C: C#CCC=N[CH2] + tert-butyl radical, C[C](C)C; 76.7
C-C: C#CCC=NC[C](C)C + methyl radical, [CH3]; 88.3
C-H: [C]#CCC=NCC(C)(C)C + hydrogen atom, [H]; 133.4
C-H: C#C[CH]C=NCC(C)(C)C + hydrogen atom, [H]; 80.7
C-H: C#CC[C]=NCC(C)(C)C + hydrogen atom, [H]; 98.3
C-H: C#CCC=N[CH]C(C)(C)C + hydrogen atom, [H]; 87.6
C-H: C#CCC=NCC([CH2])(C)C + hydrogen atom, [H]; 102.8

### C#CC(C)=CF

C-C: [C]#C + C[C]=CF; 138.2
C-C: C#C[C]=CF + methyl radical, [CH3]; 95.5
C-F: [CH]=C(C)C#C + fluorine atom, [F]; 125.3
C-H: [C]#CC(C)=CF + hydrogen atom, [H]; 129.4
C-H: C#CC([CH2])=CF + hydrogen atom, [H]; 89.2
C-H: C#CC(C)=[C]F + hydrogen atom, [H]; 114.7

### O=CCC=NCBr

C-C: formyl radical, [CH]=O + [CH2]C=NCBr; 70.9
C-C: [CH2]C=O + [CH]=NCBr; 84.0
C-N: [N]=CCC=O + [CH2]Br; 74.3
C-Br: [CH2]N=CCC=O + bromine atom, [Br]; 57.9
C-H: O=[C]CC=NCBr + hydrogen atom, [H]; 89.7
C-H: O=C[CH]C=NCBr + hydrogen atom, [H]; 84.6
C-H: O=CC[C]=NCBr + hydrogen atom, [H]; 98.1
C-H: O=CCC=N[CH]Br + hydrogen atom, [H]; 87.1

### O=C1CC(Br)CCN1C1CC1

C-Br: O=C1C[CH]CCN1C1CC1 + bromine atom, [Br]; 70.8
C-N: O=C1CC(Br)CC[N]1 + [CH]1CC1; 101.8
C-H: O=C1[CH]C(Br)CCN1C1CC1 + hydrogen atom, [H]; 92.3
C-H: O=C1C[C](Br)CCN1C1CC1 + hydrogen atom, [H]; 97.5
C-H: O=C1CC(Br)[CH]CN1C1CC1 + hydrogen atom, [H]; 96.9
C-H: O=C1CC(Br)C[CH]N1C1CC1 + hydrogen atom, [H]; 91.6
C-H: O=C1CC(Br)CCN1[C]1CC1 + hydrogen atom, [H]; 102.3
C-H: O=C1CC(Br)CCN1C1[CH]C1 + hydrogen atom, [H]; 109.1

### OC=CS

C-O: hydroxyl radical, [OH] + [CH]=CS; 112.0
C-S: [CH]=CO + sulfanyl radical, [SH]; 90.4
O-H: [O]C=CS + hydrogen atom, [H]; 76.4
C-H: O[C]=CS + hydrogen atom, [H]; 111.9
C-H: OC=[C]S + hydrogen atom, [H]; 108.0
S-H: OC=C[S] + hydrogen atom, [H]; 73.0

### CC(=O)C1CCCC(c2ccccc2)O1

C-C: methyl radical, [CH3] + O=[C]C1CCCC(c2ccccc2)O1; 85.8
C-C: acetyl radical, C[C]=O + [CH]1CCCC(c2ccccc2)O1; 80.7
C-C: CC(=O)C1CCC[CH]O1 + phenyl radical, [c]1ccccc1; 100.9
C-H: [CH2]C(=O)C1CCCC(c2ccccc2)O1 + hydrogen atom, [H]; 95.6
C-H: CC(=O)C1[CH]CCC(c2ccccc2)O1 + hydrogen atom, [H]; 100.4
C-H: CC(=O)C1C[CH]CC(c2ccccc2)O1 + hydrogen atom, [H]; 99.2
C-H: CC(=O)C1CC[CH]C(c2ccccc2)O1 + hydrogen atom, [H]; 101.0
C-H: CC(=O)C1CCC[C](c2ccccc2)O1 + hydrogen atom, [H]; 85.7
C-H: CC(=O)C1CCCC(c2[c]cccc2)O1 + hydrogen atom, [H]; 112.4
C-H: CC(=O)C1CCCC(c2c[c]ccc2)O1 + hydrogen atom, [H]; 112.5
C-H: CC(=O)C1CCCC(c2cc[c]cc2)O1 + hydrogen atom, [H]; 112.9